Bonds broken and formed, computed (isolated molecules, 298.15 K, bond dissociation enthalpies in kJ/mol, ±3 kJ/mol)

CSN1CCC(C(F)(F)F)CC1 + N (ammonia) → CN (methylamine) + FC(F)(F)C1CCN(S)CC1
Broken: C-S in CSN1CCC(C(F)(F)F)CC1 230.0, N-H in N (ammonia) 448.6
Formed: C-N in CN (methylamine) 352.4, S-H in FC(F)(F)C1CCN(S)CC1 290.1
ΔH = 678.6 - 642.5 = 36.1 kJ/mol

CC(=O)NCOC(=O)c1cccc(C(C)(C)C)c1 + [H][H] (hydrogen) → CC(=O)NCOC=O + CC(C)(C)c1ccccc1 (tert-butylbenzene)
Broken: C-C in CC(=O)NCOC(=O)c1cccc(C(C)(C)C)c1 455.1, H-H in [H][H] (hydrogen) 435.4
Formed: C-H in CC(=O)NCOC=O 415.8, C-H in CC(C)(C)c1ccccc1 (tert-butylbenzene) 469.8
ΔH = 890.5 - 885.6 = 4.9 kJ/mol